## Geometry, computed (gas phase, Å, at the energy minimum)

### O=CC[C@H](CO)C(=O)O, C5H8O4

17
O=CC[C@H](CO)C(=O)O C5H8O4
O 1.729 -1.020 1.937
C 1.839 0.072 1.435
C 0.814 0.700 0.533
C -0.340 -0.245 0.206
C 0.067 -1.303 -0.816
O 0.515 -0.730 -2.029
C -1.529 0.531 -0.298
O -1.996 0.455 -1.409
O -2.042 1.349 0.638
H 2.731 0.691 1.634
H 1.313 1.020 -0.385
H 0.464 1.606 1.033
H -0.643 -0.743 1.130
H 0.895 -1.881 -0.414
H -0.771 -1.980 -0.990
H -0.258 -0.324 -2.433
H -2.788 1.803 0.227

Rotational constants (GHz): 2.283, 1.226, 0.908

### C[C@H]1CCC[C@]2(N)[C@H]([Si](C)(C)C)CCN[C@]12OC(=O)c1nnon1, C15H27N5O3Si

51
C[C@H]1CCC[C@]2(N)[C@H]([Si](C)(C)C)CCN[C@]12OC(=O)c1nnon1 C15H27N5O3Si
C 1.245 -3.253 0.661
C 1.136 -2.464 -0.641
C 0.006 -2.997 -1.530
C -1.368 -2.591 -1.019
C -1.478 -1.074 -0.951
C -0.418 -0.437 -0.045
N -0.647 -0.933 1.314
C -0.475 1.113 -0.109
Si -2.116 1.987 0.289
C -3.125 1.224 1.674
C -1.657 3.720 0.826
C -3.210 2.103 -1.226
C 0.046 1.666 -1.446
C 1.425 1.120 -1.746
N 1.371 -0.335 -1.718
C 0.985 -0.937 -0.494
O 1.852 -0.461 0.656
C 3.160 -0.530 0.553
O 3.819 -0.998 -0.341
C 3.803 0.088 1.752
N 5.170 0.120 1.938
N 5.388 0.704 3.021
O 4.141 1.071 3.570
N 3.171 0.660 2.734
H 1.427 -4.300 0.415
H 2.080 -2.912 1.271
H 0.342 -3.176 1.257
H 2.075 -2.608 -1.179
H 0.136 -2.613 -2.543
H 0.092 -4.084 -1.579
H -1.544 -3.015 -0.030
H -2.141 -2.983 -1.682
H -1.389 -0.658 -1.956
H -2.461 -0.786 -0.568
H 0.013 -0.507 1.952
H -1.571 -0.658 1.615
H 0.216 1.465 0.669
H -3.986 1.868 1.867
H -2.561 1.148 2.605
H -3.516 0.236 1.426
H -1.108 4.257 0.052
H -2.552 4.300 1.057
H -1.034 3.700 1.722
H -3.516 1.123 -1.593
H -4.114 2.663 -0.981
H -2.711 2.626 -2.043
H -0.624 1.389 -2.262
H 0.083 2.757 -1.417
H 2.147 1.522 -1.022
H 1.756 1.418 -2.740
H 2.239 -0.740 -2.036

Rotational constants (GHz): 0.313, 0.172, 0.137

### C[C@H]1CCC[C@]2(N)[C@H]([Si](C)(C)C)CCN[C@@]12OC(=O)c1nnon1, C15H27N5O3Si

51
C[C@H]1CCC[C@]2(N)[C@H]([Si](C)(C)C)CCN[C@@]12OC(=O)c1nnon1 C15H27N5O3Si
C 0.280 3.889 -0.067
C -0.541 2.650 0.288
C -1.752 2.494 -0.640
C -1.370 1.965 -2.018
C -0.659 0.621 -1.893
C 0.597 0.711 -1.027
N 1.494 1.672 -1.687
C 1.302 -0.663 -0.850
Si 0.456 -2.336 -0.485
C 0.417 -2.828 1.325
C -1.244 -2.596 -1.214
C 1.599 -3.569 -1.322
C 2.516 -0.491 0.087
C 2.121 0.183 1.392
N 1.430 1.445 1.126
C 0.260 1.337 0.343
O -0.731 0.316 0.908
C -1.105 0.419 2.167
O -0.666 1.142 3.026
C -2.224 -0.530 2.453
N -3.015 -1.136 1.497
N -3.855 -1.842 2.098
O -3.617 -1.711 3.475
N -2.583 -0.871 3.656
H 0.581 3.883 -1.109
H 1.178 3.961 0.543
H -0.331 4.772 0.123
H -0.908 2.803 1.306
H -2.245 3.464 -0.727
H -2.477 1.811 -0.190
H -2.268 1.845 -2.625
H -0.723 2.677 -2.529
H -0.362 0.250 -2.879
H -1.345 -0.108 -1.469
H 2.271 1.896 -1.079
H 1.869 1.248 -2.526
H 1.701 -0.876 -1.853
H 0.031 -3.848 1.387
H -0.220 -2.200 1.945
H 1.415 -2.833 1.765
H -2.014 -2.008 -0.718
H -1.503 -3.651 -1.095
H -1.267 -2.370 -2.281
H 1.604 -3.425 -2.404
H 1.271 -4.591 -1.126
H 2.628 -3.480 -0.971
H 3.287 0.111 -0.398
H 2.977 -1.455 0.313
H 3.011 0.414 1.976
H 1.502 -0.491 1.993
H 1.227 1.928 1.990

Rotational constants (GHz): 0.285, 0.228, 0.175

### C[C@H]1CCC[C@]2(N)[C@@H]([Si](C)(C)C)CCN[C@]12OC(=O)c1nnon1, C15H27N5O3Si

51
C[C@H]1CCC[C@]2(N)[C@@H]([Si](C)(C)C)CCN[C@]12OC(=O)c1nnon1 C15H27N5O3Si
C 2.225 -2.189 1.508
C 2.307 -0.665 1.426
C 3.467 -0.232 0.526
C 3.145 -0.437 -0.946
C 1.922 0.392 -1.302
C 0.655 0.036 -0.509
N 0.182 -1.268 -0.978
C -0.412 1.118 -0.843
Si -1.583 0.679 -2.273
C -2.544 2.256 -2.618
C -2.827 -0.646 -1.824
C -0.675 0.239 -3.845
C -1.189 1.596 0.385
C -0.229 2.145 1.435
N 1.025 1.380 1.481
C 1.000 0.051 1.015
O -0.163 -0.732 1.629
C -0.331 -0.702 2.931
O 0.410 -0.261 3.773
C -1.647 -1.309 3.296
N -2.059 -1.489 4.601
N -3.200 -1.995 4.568
O -3.561 -2.157 3.214
N -2.549 -1.710 2.449
H 1.440 -2.524 2.180
H 3.172 -2.563 1.896
H 2.061 -2.663 0.543
H 2.518 -0.318 2.439
H 4.358 -0.790 0.818
H 3.678 0.826 0.691
H 3.987 -0.124 -1.563
H 2.988 -1.497 -1.165
H 2.157 1.439 -1.102
H 1.673 0.304 -2.360
H -0.526 -1.631 -0.352
H 0.935 -1.943 -0.985
H 0.134 1.998 -1.205
H -3.225 2.513 -1.806
H -3.146 2.136 -3.521
H -1.878 3.106 -2.778
H -3.693 -0.578 -2.486
H -2.401 -1.642 -1.924
H -3.190 -0.533 -0.801
H -1.390 0.122 -4.663
H 0.025 1.025 -4.134
H -0.124 -0.694 -3.735
H -1.880 2.392 0.106
H -1.790 0.786 0.796
H -0.707 2.147 2.420
H 0.020 3.179 1.191
H 1.436 1.425 2.402

Rotational constants (GHz): 0.294, 0.194, 0.144

### C[C@H]1CCC[C@]2(N)[C@@H]([Si](C)(C)C)CCN[C@@]12OC(=O)c1nnon1, C15H27N5O3Si

51
C[C@H]1CCC[C@]2(N)[C@@H]([Si](C)(C)C)CCN[C@@]12OC(=O)c1nnon1 C15H27N5O3Si
C 2.357 -1.030 2.771
C 1.729 -1.635 1.517
C 0.542 -2.543 1.859
C -0.705 -1.750 2.231
C -1.111 -0.796 1.113
C 0.008 0.178 0.736
N 0.295 1.003 1.913
C -0.352 1.013 -0.522
Si -2.008 1.945 -0.534
C -3.426 0.777 -0.887
C -2.367 2.893 1.044
C -1.940 3.182 -1.938
C 0.831 1.925 -0.883
C 2.114 1.127 -1.050
N 2.356 0.284 0.119
C 1.313 -0.613 0.447
O 0.891 -1.455 -0.747
C 1.801 -2.057 -1.480
O 2.993 -2.111 -1.311
C 1.143 -2.713 -2.652
N -0.196 -2.598 -2.975
N -0.389 -3.263 -4.017
O 0.839 -3.833 -4.394
N 1.777 -3.459 -3.507
H 1.626 -0.496 3.370
H 3.158 -0.337 2.521
H 2.783 -1.837 3.368
H 2.499 -2.245 1.040
H 0.834 -3.198 2.682
H 0.314 -3.187 1.008
H -0.525 -1.176 3.139
H -1.527 -2.437 2.438
H -1.416 -1.355 0.226
H -1.974 -0.208 1.434
H 1.169 1.496 1.781
H -0.434 1.694 2.029
H -0.478 0.305 -1.352
H -3.661 0.128 -0.045
H -3.202 0.140 -1.745
H -4.324 1.350 -1.127
H -2.542 2.239 1.900
H -3.273 3.487 0.905
H -1.562 3.585 1.299
H -1.211 3.973 -1.757
H -2.917 3.654 -2.059
H -1.687 2.701 -2.884
H 0.633 2.457 -1.813
H 0.975 2.684 -0.109
H 2.969 1.792 -1.159
H 2.047 0.531 -1.971
H 3.232 -0.213 0.031

Rotational constants (GHz): 0.289, 0.187, 0.148

### FC(F)(F)c1nnn(CCc2cccnc2Oc2cnnnc2)n1, C12H9F3N8O

33
FC(F)(F)c1nnn(CCc2cccnc2Oc2cnnnc2)n1 C12H9F3N8O
F -3.913 0.408 1.568
C -3.271 1.520 1.227
F -2.597 1.960 2.284
F -4.182 2.441 0.909
C -2.342 1.262 0.079
N -1.341 2.093 -0.262
N -0.768 1.540 -1.302
N -1.439 0.427 -1.545
C -1.026 -0.536 -2.548
C -0.200 -1.666 -1.933
C 1.141 -1.217 -1.426
C 2.279 -1.282 -2.213
C 3.505 -0.845 -1.716
C 3.548 -0.361 -0.422
N 2.466 -0.293 0.366
C 1.324 -0.699 -0.136
O 0.204 -0.668 0.655
C 0.235 -0.028 1.866
C -0.393 -0.628 2.934
N -0.480 -0.023 4.122
N 0.044 1.175 4.289
N 0.642 1.808 3.292
C 0.744 1.238 2.091
N -2.432 0.200 -0.706
H -1.932 -0.927 -3.003
H -0.453 0.019 -3.286
H -0.052 -2.418 -2.709
H -0.781 -2.126 -1.133
H 2.208 -1.681 -3.217
H 4.401 -0.888 -2.316
H 4.473 -0.016 0.017
H -0.844 -1.607 2.853
H 1.231 1.818 1.324

Rotational constants (GHz): 0.375, 0.224, 0.162